Calculated conformers (gas phase, atoms numbered as in the SMILES, hydrogens last, ±0.1 kcal/mol)

COC(=O)[C@H]1[C@H]2CCC[C@@H]2[C@@H]1NC(=O)NCOc1ccncc1

| conformer | shape | relative energy (kcal/mol) |
| --- | --- | --- |
| 1 | C1-O2-C3-O4 2°; O2-C3-C5-C6 -172°; C10-C11-N12-C13 -161°; C11-N12-C13-O14 167°; N12-C13-N15-C16 166° | 0.00 |
| 2 | C1-O2-C3-O4 0°; O2-C3-C5-C6 110°; C10-C11-N12-C13 -165°; C11-N12-C13-O14 -11°; N12-C13-N15-C16 -165° | 1.58 |
| 3 | C1-O2-C3-O4 3°; O2-C3-C5-C6 -161°; C10-C11-N12-C13 -162°; C11-N12-C13-O14 169°; N12-C13-N15-C16 163° | 2.02 |
| 4 | C1-O2-C3-O4 0°; O2-C3-C5-C6 100°; C10-C11-N12-C13 -172°; C11-N12-C13-O14 10°; N12-C13-N15-C16 166° | 3.34 |

COC(=O)[C@H]1[C@H]2[C@H](Br)C[C@@H](OC(F)(F)F)[C@@]23C[C@H](P(C)C)NC[C@H]13

| conformer | shape | relative energy (kcal/mol) |
| --- | --- | --- |
| 1 | C1-O2-C3-O4 2°; O2-C3-C5-C6 117°; C9-C10-O11-C12 -104°; C10-O11-C12-F13 175°; C17-C18-P19-C20 60° | 0.00 |
| 2 | C1-O2-C3-O4 0°; O2-C3-C5-C6 -26°; C9-C10-O11-C12 -106°; C10-O11-C12-F13 175°; C17-C18-P19-C20 60° | 1.18 |
| 3 | C1-O2-C3-O4 2°; O2-C3-C5-C6 112°; C9-C10-O11-C12 -111°; C10-O11-C12-F13 60°; C17-C18-P19-C20 168° | 2.62 |
| 4 | C1-O2-C3-O4 2°; O2-C3-C5-C6 110°; C9-C10-O11-C12 -111°; C10-O11-C12-F13 57°; C17-C18-P19-C20 -83° | 2.68 |
| 5 | C1-O2-C3-O4 2°; O2-C3-C5-C6 114°; C9-C10-O11-C12 -108°; C10-O11-C12-F13 -63°; C17-C18-P19-C20 52° | 2.77 |

COC(=O)[C@H]1[C@H]2CN[C@H](SCS)[C@H](Br)[C@]2(N)[C@@H](Cl)C[C@@]1(F)C#N

| conformer | shape | relative energy (kcal/mol) |
| --- | --- | --- |
| 1 | C1-O2-C3-O4 1°; O2-C3-C5-C6 96°; N8-C9-S10-C11 69°; C9-S10-C11-S12 67°; S10-C11-S12-H35 60°; C3 on C5 axial; C7 on C6 equatorial; C13 on C15 equatorial; N16 on C15 axial; Cl18 on C17 equatorial; F21 on C20 axial; C22 on C20 equatorial; C5 on C6 equatorial; S10 on C9 equatorial; Br14 on C13 axial; N16 on C15 axial; C17 on C15 equatorial; hydrogen bond N16-H···O4 2.03 Å | 0.00 |
| 2 | C1-O2-C3-O4 1°; O2-C3-C5-C6 97°; N8-C9-S10-C11 72°; C9-S10-C11-S12 179°; S10-C11-S12-H35 -64°; C3 on C5 axial; C7 on C6 equatorial; C13 on C15 equatorial; N16 on C15 axial; Cl18 on C17 equatorial; F21 on C20 axial; C22 on C20 equatorial; C5 on C6 equatorial; S10 on C9 equatorial; Br14 on C13 axial; N16 on C15 axial; C17 on C15 equatorial; hydrogen bond N16-H···O4 2.02 Å | 2.02 |
| 3 | C1-O2-C3-O4 1°; O2-C3-C5-C6 96°; N8-C9-S10-C11 110°; C9-S10-C11-S12 74°; S10-C11-S12-H35 -167°; C3 on C5 axial; C7 on C6 equatorial; C13 on C15 equatorial; N16 on C15 axial; Cl18 on C17 equatorial; F21 on C20 axial; C22 on C20 equatorial; C5 on C6 equatorial; S10 on C9 equatorial; Br14 on C13 axial; N16 on C15 axial; C17 on C15 equatorial; hydrogen bond N16-H···O4 2.04 Å | 4.66 |
| 4 | C1-O2-C3-O4 2°; O2-C3-C5-C6 63°; N8-C9-S10-C11 97°; C9-S10-C11-S12 -62°; S10-C11-S12-H35 -59°; C3 on C5 axial; C7 on C6 equatorial; C13 on C15 equatorial; N16 on C15 axial; Cl18 on C17 equatorial; F21 on C20 axial; C22 on C20 equatorial; C5 on C6 equatorial; S10 on C9 equatorial; Br14 on C13 axial; N16 on C15 axial; C17 on C15 equatorial | 4.82 |
| 5 | C1-O2-C3-O4 3°; O2-C3-C5-C6 -95°; N8-C9-S10-C11 103°; C9-S10-C11-S12 -70°; S10-C11-S12-H35 163°; C3 on C5 axial; C7 on C6 equatorial; C13 on C15 equatorial; N16 on C15 axial; Cl18 on C17 equatorial; F21 on C20 axial; C22 on C20 equatorial; C5 on C6 equatorial; S10 on C9 equatorial; Br14 on C13 axial; N16 on C15 axial; C17 on C15 equatorial | 6.12 |

COC(=O)[C@H]1[C@H]2CN[C@@H](SCS)[C@H](Br)[C@]2(N)[C@H](Cl)C[C@]1(F)C#N

| conformer | shape | relative energy (kcal/mol) |
| --- | --- | --- |
| 1 | C1-O2-C3-O4 -4°; O2-C3-C5-C6 151°; N8-C9-S10-C11 -94°; C9-S10-C11-S12 65°; S10-C11-S12-H35 58°; hydrogen bond N16-H···O4 1.98 Å | 0.00 |
| 2 | C1-O2-C3-O4 -4°; O2-C3-C5-C6 146°; N8-C9-S10-C11 -94°; C9-S10-C11-S12 -74°; S10-C11-S12-H35 167°; hydrogen bond N16-H···O4 1.96 Å | 1.94 |
| 3 | C1-O2-C3-O4 4°; O2-C3-C5-C6 77°; N8-C9-S10-C11 49°; C9-S10-C11-S12 83°; S10-C11-S12-H35 -176°; hydrogen bond N16-H···O4 2.13 Å | 3.88 |
| 4 | C1-O2-C3-O4 -4°; O2-C3-C5-C6 -130°; N8-C9-S10-C11 -149°; C9-S10-C11-S12 169°; S10-C11-S12-H35 -61° | 5.26 |
| 5 | C1-O2-C3-O4 1°; O2-C3-C5-C6 87°; N8-C9-S10-C11 -145°; C9-S10-C11-S12 69°; S10-C11-S12-H35 -151°; hydrogen bond N16-H···O4 2.02 Å | 6.16 |